A relaxed molecule: calculated positions (Å); atoms in the order of the SMILES, hydrogens last

**CC(C)/C=C\C(=O)CN**

atom,x (Å),y (Å),z (Å)
C1,-2.136,-1.999,-0.477
C2,-0.903,-1.126,-0.681
C3,-0.440,-1.166,-2.139
C4,-1.203,0.290,-0.290
C5,-0.381,1.174,0.294
C6,1.020,0.912,0.692
O7,1.669,-0.041,0.300
C8,1.629,1.937,1.638
N9,2.984,1.672,2.068
H10,-2.472,-1.980,0.559
H11,-2.961,-1.658,-1.106
H12,-1.919,-3.033,-0.744
H13,-0.085,-1.494,-0.065
H14,-1.212,-0.774,-2.803
H15,0.465,-0.576,-2.270
H16,-0.229,-2.193,-2.437
H17,-2.209,0.631,-0.520
H18,-0.762,2.160,0.533
H19,1.583,2.910,1.141
H20,0.976,2.023,2.510
H21,3.571,1.546,1.252
H22,3.011,0.782,2.548